Conformers, calculated (gas phase, atoms numbered as in the SMILES, hydrogens last, from a machine-learned potential, ±0.1 kcal/mol)

CNc1ccno1

conformer,shape,relative energy (kcal/mol)
1,C1-N2-C3-C4 16°,0.00
2,C1-N2-C3-C4 -163°,1.07

CNc1ccns1

conformer,shape,relative energy (kcal/mol)
1,C1-N2-C3-C4 15°,0.00
2,C1-N2-C3-C4 -164°,0.05

CNc1ccoc1

conformer,shape,relative energy (kcal/mol)
1,C1-N2-C3-C4 -171°,0.00
2,C1-N2-C3-C4 45°,1.58

CNc1ccsc1

conformer,shape,relative energy (kcal/mol)
1,C1-N2-C3-C4 -169°,0.00
2,C1-N2-C3-C4 26°,1.55

CNc1ccsn1

conformer,shape,relative energy (kcal/mol)
1,C1-N2-C3-C4 -168°,0.00
2,C1-N2-C3-C4 -26°,0.84

CNc1cn(C(F)(F)F)cn1

conformer,shape,relative energy (kcal/mol)
1,C1-N2-C3-C4 18°; C4-N5-C6-F7 71°,0.00
2,C1-N2-C3-C4 18°; C4-N5-C6-F7 -178°,0.01
3,C1-N2-C3-C4 -157°; C4-N5-C6-F7 51°,1.78